# Vibrations (computed, gas phase, harmonic)

## N#CN[C@@H](C(=O)O)c1ccc(C(F)(F)F)cc1, C10H7F3N2O2

Frequencies (harmonic, cm-1): 7, 14, 35, 54, 77, 104, 122, 151, 201, 246, 282, 300, 367, 403, 406, 414, 438, 456, 513, 527, 572, 585, 613, 631, 643, 662, 672, 731, 764, 792, 852, 855, 870, 962, 983, 994, 1037, 1066, 1092, 1130, 1178, 1181, 1182, 1208, 1212, 1235, 1276, 1300, 1342, 1359, 1366, 1406, 1455, 1474, 1558, 1635, 1669, 1817, 2294, 3089, 3182, 3189, 3214, 3216, 3562, 3766
Zero-point energy: 431 kJ/mol
Entropy at 298.15 K (vibrations below 60 cm^-1 counted as 60): 523.8 J/(mol K)
Rotational constants (GHz): 0.834, 0.247, 0.219

## O=C1O[C@@H](F)C[C@H]1O, C4H5FO3

Frequencies (harmonic, cm-1): 81, 119, 236, 342, 365, 423, 503, 532, 606, 663, 748, 828, 932, 1009, 1078, 1092, 1134, 1175, 1199, 1218, 1282, 1296, 1382, 1406, 1423, 1430, 1500, 1868, 2997, 3090, 3109, 3162, 3784
Zero-point energy: 251 kJ/mol
Entropy at 298.15 K (vibrations below 60 cm^-1 counted as 60): 349.3 J/(mol K)
Rotational constants (GHz): 3.561, 1.770, 1.292

## O=C(c1cncs1)c1snc(F)c1NC1CCCCC1, C13H14FN3OS2

Frequencies (harmonic, cm-1): 16, 25, 46, 49, 64, 93, 117, 127, 180, 184, 204, 245, 265, 271, 296, 315, 319, 392, 420, 459, 468, 490, 512, 531, 550, 578, 587, 608, 623, 640, 710, 725, 765, 770, 777, 792, 819, 820, 851, 886, 887, 904, 918, 920, 963, 977, 1020, 1046, 1071, 1084, 1126, 1135, 1148, 1153, 1173, 1205, 1232, 1256, 1262, 1283, 1304, 1311, 1336, 1348, 1355, 1362, 1377, 1385, 1395, 1399, 1411, 1438, 1488, 1493, 1494, 1497, 1510, 1520, 1532, 1540, 1610, 1650, 3018, 3032, 3036, 3041, 3045, 3077, 3079, 3086, 3092, 3099, 3101, 3231, 3245, 3519
Zero-point energy: 687 kJ/mol
Entropy at 298.15 K (vibrations below 60 cm^-1 counted as 60): 575.2 J/(mol K)
Rotational constants (GHz): 0.523, 0.162, 0.134

## CC(=O)Nc1cccnc1CCl, C8H9ClN2O

Frequencies (harmonic, cm-1): 37, 46, 72, 87, 120, 142, 226, 274, 319, 352, 415, 459, 539, 550, 567, 598, 637, 665, 705, 790, 817, 830, 882, 925, 958, 974, 1003, 1022, 1058, 1085, 1126, 1177, 1202, 1260, 1269, 1304, 1318, 1328, 1407, 1458, 1478, 1481, 1497, 1500, 1560, 1632, 1637, 1766, 3056, 3095, 3133, 3163, 3184, 3185, 3209, 3251, 3597
Zero-point energy: 427 kJ/mol
Entropy at 298.15 K (vibrations below 60 cm^-1 counted as 60): 452.2 J/(mol K)
Rotational constants (GHz): 0.917, 0.739, 0.430